# Geometry, computed (gas phase, Å, at the energy minimum)

14
C6H7N
H -0.121 1.167 1.392
C -1.492 -2.117 -0.779
H -1.510 -3.018 -0.165
H 0.643 -0.446 -1.158
H -2.508 -1.960 -1.143
C -1.027 -0.945 0.016
H 2.168 1.460 -0.632
C 0.049 -0.204 -0.283
C 1.945 2.774 1.045
C 1.552 1.671 0.231
N 2.278 3.673 1.696
C 0.471 0.924 0.518
H -0.844 -2.295 -1.634
H -1.605 -0.683 0.897
SMILES: C/C=C/C=C/C#N